# Heats of reaction (computed, gas phase, 298.15 K, machine-learned potential, ±2 kJ/mol)

reaction: type, reaction enthalpy (kJ/mol), Gibbs energy of reaction (kJ/mol), log10 K
COC(=O)C=O + NO → COC(=O)C=NO + O: oxime formation, -70.3, -63.7, 11.2
COC(=O)C=O + O → COC(=O)C(O)O: hydration of the carbonyl group, -47.6, -0.2, 0.0
COC(=O)C=O + ClCl → O=CC(=O)OCCl + Cl: chlorination of a saturated carbon, -112.7, -110.3, 19.3
COC(=O)C=O + C → CC=O + COC=O: exchange of groups with methane, -1.1, -8.7, 1.5
C=CCC=C(C)O + [H][H] → CCCC=C(C)O: hydrogenation of the C=C bond, -123.4, -87.7, 15.4
C=CCC=C(C)O + C=CC=C → CC(O)=CCC1CC=CCC1: Diels-Alder reaction with 1,3-butadiene, -165.3, -104.2, 18.2
C=CCC=C(C)O + Br → C=CCCC(C)(O)Br: addition of hydrogen bromide to the C=C bond, -71.2, -22.2, 3.9
C=CCC=C(C)O + ClCl → C=CC(Cl)C=C(C)O + Cl: chlorination of a saturated carbon, -125.0, -121.9, 21.4
CC(C)CON=O + O → CC(C)CO + O=NO: hydrolysis of the nitrite, 25.8, 21.4, -3.7
CC(C)CON=O + C → CCC + CCON=O: exchange of groups with methane, 19.0, 11.2, -2.0
CC(C)CON=O + ClCl → CC(CCl)CON=O + Cl: chlorination of a saturated carbon, -119.0, -116.1, 20.3
CC(C)CON=O + C → CC(C)C + CON=O: exchange of groups with methane, 25.2, 17.8, -3.1
NC1CC1 + [H][H] → CC(C)N: opening of the three-membered ring with hydrogen, -161.9, -129.1, 22.6
NC1CC1 + ClCl → NC1CC1Cl + Cl: chlorination of a saturated carbon, -118.8, -117.4, 20.6
NC1CC1 + ClCl → NC1(Cl)CC1 + Cl: chlorination of a saturated carbon, -138.7, -136.1, 23.8
NC1CC1 + [H][H] → CCCN: opening of the three-membered ring with hydrogen, -147.4, -115.9, 20.3